Bonds broken and formed, computed (gas phase, 298.15 K, bond dissociation enthalpies in kcal/mol, from a machine-learned potential, ±0.6 kcal/mol)

CCC1CC(C(F)(F)F)C(=O)O1 + chloromethane (CCl) -> methane (C) + O=C1OC(CCCl)CC1C(F)(F)F; broken H-C in CCC1CC(C(F)(F)F)C(=O)O1 102.0, C-Cl in chloromethane (CCl) 83.6; formed H-C in methane (C) 104.7, C-Cl in O=C1OC(CCCl)CC1C(F)(F)F 85.2; ΔH 185.6 - 189.9 = -4.3 kcal/mol

O=C(O)C(CC1CO1)c1ccco1 + hydrogen sulfide (S) -> 2-mercaptofuran (Sc1ccco1) + O=C(O)CCC1CO1; broken C-C in O=C(O)C(CC1CO1)c1ccco1 104.4, S-H in hydrogen sulfide (S) 90.9; formed C-S in 2-mercaptofuran (Sc1ccco1) 94.8, C-H in O=C(O)CCC1CO1 95.0; ΔH 195.3 - 189.8 = 5.5 kcal/mol

NC(=O)c1cccc2ccc(Cl)cc12 + chloromethane (CCl) -> methane (C) + NC(=O)c1c(Cl)ccc2ccc(Cl)cc12; broken H-C in NC(=O)c1cccc2ccc(Cl)cc12 111.4, C-Cl in chloromethane (CCl) 83.6; formed H-C in methane (C) 104.7, C-Cl in NC(=O)c1c(Cl)ccc2ccc(Cl)cc12 93.5; ΔH 195.0 - 198.2 = -3.2 kcal/mol